Vibrations (computed, gas phase, harmonic)

C#CC[Si@](C)(CN)[C@H]1CN[C@@H]2CCO[C@H](C#C)[C@]2(Cl)C1, C15H23ClN2OSi:

Vibrational wavenumbers, cm⁻¹: 26, 37, 58, 64, 81, 85, 103, 123, 136, 143, 150, 158, 169, 188, 200, 216, 229, 242, 280, 288, 307, 320, 337, 338, 347, 372, 391, 427, 438, 465, 481, 494, 541, 607, 617, 630, 638, 647, 651, 673, 674, 699, 727, 736, 761, 782, 802, 826, 842, 863, 882, 902, 905, 918, 953, 961, 962, 1001, 1030, 1038, 1065, 1085, 1092, 1098, 1130, 1133, 1150, 1161, 1173, 1181, 1183, 1221, 1242, 1270, 1279, 1284, 1292, 1315, 1321, 1341, 1358, 1362, 1364, 1372, 1380, 1388, 1418, 1420, 1447, 1464, 1466, 1470, 1477, 1484, 1494, 1501, 1509, 1665, 2162, 2165, 2930, 2933, 2970, 3019, 3028, 3035, 3037, 3043, 3046, 3060, 3072, 3075, 3085, 3090, 3105, 3110, 3115, 3122, 3459, 3463, 3496, 3520, 3579
Zero-point energy: 224.1 kcal/mol
Entropy at 298.15 K (vibrations below 60 cm^-1 counted as 60): 651.3 J/(mol K)
Rotational constants (GHz): 0.448, 0.209, 0.181

C#CC[Si@](C)(CN)[C@H]1CN[C@@H]2CCO[C@@H](C#C)[C@]2(Cl)C1, C15H23ClN2OSi:

Vibrational wavenumbers, cm⁻¹: 14, 38, 49, 61, 71, 88, 105, 122, 136, 146, 155, 158, 175, 190, 198, 203, 217, 257, 265, 294, 322, 327, 336, 339, 352, 368, 400, 439, 441, 469, 476, 534, 548, 601, 610, 623, 642, 652, 654, 679, 685, 688, 700, 724, 745, 772, 795, 827, 845, 863, 872, 897, 917, 923, 945, 963, 968, 1001, 1039, 1064, 1069, 1082, 1091, 1100, 1119, 1120, 1154, 1162, 1171, 1181, 1184, 1217, 1229, 1274, 1278, 1285, 1291, 1316, 1318, 1339, 1349, 1360, 1368, 1377, 1383, 1388, 1395, 1412, 1446, 1463, 1467, 1474, 1477, 1480, 1489, 1497, 1519, 1669, 2161, 2183, 2967, 2976, 2981, 2982, 3027, 3029, 3037, 3040, 3042, 3052, 3065, 3085, 3088, 3093, 3110, 3114, 3116, 3123, 3461, 3462, 3488, 3525, 3568
Zero-point energy: 224.1 kcal/mol
Entropy at 298.15 K (vibrations below 60 cm^-1 counted as 60): 652.4 J/(mol K)
Rotational constants (GHz): 0.541, 0.166, 0.154

C=Cc1n[nH]c(C(=O)O)c1CC(=O)OC, C9H10N2O4:

Vibrational wavenumbers, cm⁻¹: 20, 48, 60, 88, 96, 135, 152, 157, 170, 230, 271, 281, 318, 328, 380, 415, 494, 540, 566, 577, 594, 643, 670, 679, 714, 751, 774, 791, 837, 872, 943, 951, 1024, 1029, 1056, 1081, 1161, 1186, 1190, 1220, 1230, 1252, 1296, 1316, 1320, 1341, 1363, 1420, 1461, 1477, 1480, 1497, 1508, 1516, 1534, 1609, 1690, 1787, 1794, 3067, 3085, 3140, 3150, 3164, 3178, 3182, 3255, 3656, 3769
Zero-point energy: 120.1 kcal/mol
Entropy at 298.15 K (vibrations below 60 cm^-1 counted as 60): 505.6 J/(mol K)
Rotational constants (GHz): 0.724, 0.549, 0.362